## Bond dissociation enthalpy by substituent, computed (isolated molecules, 298.15 K, ±0.6 kcal/mol)

substituent  molecule                     product                               bond dissociation enthalpy (kcal/mol)
phenyl       CC(C)C1CCN(c2ccccc2)C(=O)C1  CC(C)C1[CH]CN(c2ccccc2)C(=O)C1 + [H]  99.1
tert-butyl   CC(C)C1CCN(C(C)(C)C)C(=O)C1  CC(C)C1[CH]CN(C(C)(C)C)C(=O)C1 + [H]  98.9
carbamoyl    CC(C)C1CCN(C(N)=O)C(=O)C1    CC(C)C1[CH]CN(C(N)=O)C(=O)C1 + [H]    98.5
acetyl       CC(=O)N1CCC(C(C)C)CC1=O      CC(=O)N1C[CH]C(C(C)C)CC1=O + [H]      98.5
ethynyl      C#CN1CCC(C(C)C)CC1=O         C#CN1C[CH]C(C(C)C)CC1=O + [H]         99.7